# Reaction enthalpies from bond strengths, calculated (gas phase, 298.15 K, bond dissociation enthalpies in kJ/mol, ±2 kJ/mol)

O=S(=O)(CCO)NCCl + CCl → CCNS(=O)(=O)CCO + ClCl
Broken: C-Cl in O=S(=O)(CCO)NCCl 338, C-Cl in CCl 350
Formed: C-C in CCNS(=O)(=O)CCO 360, Cl-Cl in ClCl 242
ΔH = 688 - 602 = 86 kJ/mol